Computed conformers (isolated molecules, atoms numbered as in the SMILES, hydrogens last, machine-learned potential, ±0.4 kJ/mol)

N[C@H](O)/C=C\[C@H]1CO1

conformer: shape | relative energy (kJ/mol)
- 1: H9-N1-C2-O3 57°; N1-C2-O3-H12 169°; N1-C2-C4-C5 -155°; C4-C5-C6-C7 -100°; hydrogen bond O3-H···O8 2.09 Å | 0.0
- 2: H9-N1-C2-O3 -53°; N1-C2-O3-H12 -53°; N1-C2-C4-C5 98°; C4-C5-C6-C7 -110°; hydrogen bond O3-H···O8 1.95 Å | 3.3
- 3: H9-N1-C2-O3 -54°; N1-C2-O3-H12 -178°; N1-C2-C4-C5 -116°; C4-C5-C6-C7 150° | 4.2
- 4: H9-N1-C2-O3 -55°; N1-C2-O3-H12 178°; N1-C2-C4-C5 95°; C4-C5-C6-C7 142° | 8.3
- 5: H9-N1-C2-O3 -71°; N1-C2-O3-H12 -43°; N1-C2-C4-C5 -112°; C4-C5-C6-C7 -54° | 9.7

N[C@H](O)/C=C\[C@@H]1CO1

- 1: H9-N1-C2-O3 -58°; N1-C2-O3-H12 168°; N1-C2-C4-C5 -167°; C4-C5-C6-C7 58°; hydrogen bond O3-H···O8 2.06 Å | 0.0
- 2: H9-N1-C2-O3 75°; N1-C2-O3-H12 43°; N1-C2-C4-C5 -91°; C4-C5-C6-C7 98° | 2.2
- 3: H9-N1-C2-O3 60°; N1-C2-O3-H12 176°; N1-C2-C4-C5 -125°; C4-C5-C6-C7 51° | 5.0
- 4: H9-N1-C2-O3 -62°; N1-C2-O3-H12 -72°; N1-C2-C4-C5 22°; C4-C5-C6-C7 127°; hydrogen bond N1-H···O8 2.08 Å | 7.5
- 5: H9-N1-C2-O3 -58°; N1-C2-O3-H12 -174°; N1-C2-C4-C5 -123°; C4-C5-C6-C7 -85° | 9.9

CC(C)(C)COC[N+](=O)[O-]

- 1: C1-C2-C5-O6 60°; C2-C5-O6-C7 -178°; C5-O6-C7-N8 -78°; O6-C7-N8-O9 -4° | 0.0
- 2: C1-C2-C5-O6 -170°; C2-C5-O6-C7 -93°; C5-O6-C7-N8 109°; O6-C7-N8-O9 -171° | 15.7
- 3: C1-C2-C5-O6 -62°; C2-C5-O6-C7 -178°; C5-O6-C7-N8 167°; O6-C7-N8-O9 173° | 17.8

OCCc1cccc2c1CCS2

- 1: H13-O1-C2-C3 63°; O1-C2-C3-C4 -59°; C2-C3-C4-C5 -83° | 0.0
- 2: H13-O1-C2-C3 171°; O1-C2-C3-C4 -67°; C2-C3-C4-C5 -86° | 4.5
- 3: H13-O1-C2-C3 -177°; O1-C2-C3-C4 -178°; C2-C3-C4-C5 -91° | 5.4
- 4: H13-O1-C2-C3 -172°; O1-C2-C3-C4 68°; C2-C3-C4-C5 -92° | 8.6
- 5: H13-O1-C2-C3 180°; O1-C2-C3-C4 -178°; C2-C3-C4-C5 -4° | 11.0

CSCC(=O)OCP(C)C

- 1: C1-S2-C3-C4 68°; S2-C3-C4-O5 -88°; C3-C4-O6-C7 -175°; C4-O6-C7-P8 101°; O6-C7-P8-C9 50° | 0.0
- 2: C1-S2-C3-C4 70°; S2-C3-C4-O5 -88°; C3-C4-O6-C7 -175°; C4-O6-C7-P8 173°; O6-C7-P8-C9 50° | 6.1
- 3: C1-S2-C3-C4 67°; S2-C3-C4-O5 -5°; C3-C4-O6-C7 178°; C4-O6-C7-P8 -101°; O6-C7-P8-C9 50° | 9.6
- 4: C1-S2-C3-C4 -77°; S2-C3-C4-O5 -94°; C3-C4-O6-C7 -178°; C4-O6-C7-P8 -171°; O6-C7-P8-C9 -49° | 10.2
- 5: C1-S2-C3-C4 88°; S2-C3-C4-O5 116°; C3-C4-O6-C7 179°; C4-O6-C7-P8 -164°; O6-C7-P8-C9 54° | 11.1

C=CCCC1CCC1

- 1: C1-C2-C3-C4 -119°; C2-C3-C4-C5 67°; C3-C4-C5-C6 67° | 0.0
- 2: C1-C2-C3-C4 119°; C2-C3-C4-C5 179°; C3-C4-C5-C6 68° | 0.5
- 3: C1-C2-C3-C4 -118°; C2-C3-C4-C5 -178°; C3-C4-C5-C6 172° | 0.5
- 4: C1-C2-C3-C4 -116°; C2-C3-C4-C5 -63°; C3-C4-C5-C6 -63° | 2.6
- 5: C1-C2-C3-C4 -124°; C2-C3-C4-C5 66°; C3-C4-C5-C6 179° | 2.9